## Calculated reaction thermochemistry (isolated molecules, 298.15 K, ±0.4 to 0.8 kcal/mol)

reaction: heat of reaction (kcal/mol)
CC=CCC=O + O → CCC(O)CC=O: -12.6
CC=CCC=O + Br → CCC(Br)CC=O: -17.3
CC=CCC=O + O → CC=CCC(O)O: -8.9
CC=CCC=O + OO → CC=CCC(=O)O + O: -88.7
CC=CCCC#N + [H][H] → CCCCCC#N: -28.1
CC=CCCC#N + O → CCC(O)CCC#N: -11.1
CC=CCCC#N + Cl → CC(Cl)CCCC#N: -16.0
CC=CCCC#N + ClCl → CC=CC(Cl)CC#N + Cl: -29.2
CC=CCCN + O → CC(O)CCCN: -12.3
CC=CCCN + C → C=CC + CCCN: 5.4
CC=CCCN + ClCl → CC=CC(Cl)CN + Cl: -31.6
CC=CCCN + [H][H] → CCCCCN: -27.0
CC=CCCl + Cl → CCC(Cl)CCl: -15.3
CC=CCCl + C=CC=C → CC1CC=CCC1CCl: -39.8
CC=CCCl + O → CC(O)CCCl: -11.4
CC=CCCl + Cl → CC(Cl)CCCl: -16.6
CC=CCOC(C)=O + [H][H] → CCCCOC(C)=O: -28.8
CC=CCOC(C)=O + C=CC=C → CC(=O)OCC1CC=CCC1C: -39.6
CC=CCOC(C)=O + Cl → CC(=O)OCCC(C)Cl: -16.7
CC=CCOC(C)=O + ClCl → CC=CC(Cl)OC(C)=O + Cl: -30.3
CC=CCS + ClCl → CC=CC(S)Cl + Cl: -27.5
CC=CCS + Cl → CC(Cl)CCS: -16.0
CC=CCS + O → CCC(O)CS: -11.5
CC=CCS + O → CC(O)CCS: -10.3
CC=CCSC + Br → CCC(Br)CSC: -16.0
CC=CCSC + Cl → CSCCC(C)Cl: -15.0
CC=CCSC + C → C=CCSC + CC: 5.2
CC=CCSC + [H][H] → CCCCSC: -26.6
CC=CCc1ccc(C)cc1 + O → Cc1ccc(CCC(C)O)cc1: -10.4
CC=CCc1ccc(C)cc1 + O[N+](=O)[O-] → CC=CCc1ccc(C)c([N+](=O)[O-])c1 + O: -29.2
CC=CCc1ccc(C)cc1 + Cl → CCC(Cl)Cc1ccc(C)cc1: -16.1
CC=CCc1ccc(C)cc1 + O[N+](=O)[O-] → CC=CCc1ccc(C)cc1[N+](=O)[O-] + O: -29.2
CC=CCl + O → CCC(O)Cl: -13.4
CC=CCl + BrBr → CC(Br)C(Cl)Br: -24.7
CC=CCl + Cl → CC(Cl)CCl: -15.6
CC=CCl + Cl → CCC(Cl)Cl: -12.5
CC=CN(C)C + ClCl → CN(C)C=CCCl + Cl: -29.4
CC=CN(C)C + ClCl → CC=CN(C)CCl + Cl: -33.8
CC=CN(C)C + Cl → CCC(Cl)N(C)C: -16.8
CC=CN(C)C + C=CC=C → CC1CC=CCC1N(C)C: -34.1
CC=CNC(C)=O + [H][H] → CCCNC(C)=O: -25.7
CC=CNC(C)=O + ClCl → CC(=O)NC=CCCl + Cl: -28.3
CC=CNC(C)=O + ClCl → CC=CNC(=O)CCl + Cl: -27.0